**Geometry (calculated, isolated molecules, Å, at the energy minimum)**

10
C5H3NO
H 1.393 1.703 0.505
C -1.297 0.064 0.931
H -2.201 0.026 1.507
C 0.616 0.968 0.407
H -1.246 -1.576 -0.501
N 2.129 -0.910 -2.208
C 1.385 -0.547 -1.399
O -0.446 1.087 1.227
C 0.464 -0.110 -0.408
C -0.797 -0.705 -0.062

Structure: N#Cc1ccoc1

20
C11H7NO
C 0.441 1.042 -0.388
C -1.020 -0.970 -0.243
O 1.274 3.074 -0.866
C 0.616 0.114 -2.784
H 0.707 2.691 1.089
H -1.326 -0.816 -1.268
C -1.169 -2.242 1.800
H 0.997 0.340 2.143
N 0.494 -0.713 -3.586
C -1.544 -2.037 0.477
H 1.624 2.862 -2.895
C 0.268 -0.314 1.682
H -1.575 -3.075 2.357
C 0.755 1.125 -1.797
C -0.263 -1.376 2.402
H 0.043 -1.534 3.426
H -2.246 -2.707 0.002
C -0.110 -0.096 0.354
C 1.255 2.372 -2.013
C 0.778 2.261 0.108

Structure: N#Cc1cocc1-c1ccccc1

14
C6H4N2O2
C -0.060 -2.034 -0.748
N -2.936 0.087 -0.868
C 0.624 1.326 0.669
C -1.876 -0.348 -0.700
H 2.589 -0.811 0.505
H -1.361 1.747 0.203
C 1.580 -0.920 0.156
C -0.552 -0.800 -0.456
H -0.447 3.017 0.943
O 1.668 1.736 1.142
C 0.532 -0.060 0.143
O 1.234 -2.116 -0.380
H -0.499 -2.905 -1.196
N -0.496 2.080 0.587

Structure: N#Cc1cocc1C(N)=O

23
C12H9NO
C 0.890 -3.534 0.260
C 0.744 -1.321 -0.117
C 2.794 -2.561 -1.008
C -1.062 1.324 -1.086
H -1.205 -1.258 0.956
H -1.026 2.987 2.394
O -0.258 -3.101 0.811
H -2.888 2.399 -1.417
C -1.041 2.521 1.418
C -0.335 -1.757 0.575
H 1.114 -4.581 0.352
H 1.200 0.059 -1.662
H -1.071 0.858 -2.063
C -2.087 2.191 -0.722
C -2.080 2.790 0.533
C -0.018 1.656 1.049
C 1.551 -2.498 -0.324
C 1.061 0.068 -0.579
H 2.015 0.377 -0.148
H 0.790 1.449 1.740
C -0.018 1.048 -0.205
N 3.805 -2.578 -1.573
H -2.875 3.463 0.817

Structure: N#Cc1cocc1Cc1ccccc1

12
C5H2N2O3
O 2.021 -0.062 0.043
C -0.086 0.277 -0.510
C 1.200 0.460 -0.892
C -0.070 -0.406 0.750
H 1.644 0.918 -1.754
C 1.250 -0.580 1.028
N -1.232 0.707 -1.260
H 1.760 -1.036 1.856
N -1.993 -1.197 2.272
O -1.016 1.280 -2.319
O -2.328 0.469 -0.780
C -1.151 -0.830 1.568

Structure: N#Cc1cocc1[N+](=O)[O-]

20
C8H9NO2
H -0.032 -0.104 2.241
O 0.139 -2.933 -1.867
C -0.176 -1.997 -1.155
N -1.305 -2.007 -0.393
C -0.734 0.927 0.401
O 2.406 0.544 -1.463
C 1.529 1.236 -0.685
C 1.849 -0.663 -1.694
C 0.426 0.496 -0.407
H 1.821 2.235 -0.418
C -0.843 0.492 1.848
H -1.823 0.262 2.240
H 0.460 2.274 1.695
H -1.671 0.994 -0.136
C -0.543 1.924 1.506
H 2.404 -1.356 -2.298
H -1.321 2.653 1.663
C 0.641 -0.766 -1.081
H -1.796 -2.881 -0.335
H -1.431 -1.331 0.339

Structure: NC(=O)c1cocc1C1CC1